Tautomers (computed, isolated molecules, 298.15 K, ±0.3 kcal/mol):

{"tautomer_a": "CC(=CO)CF", "tautomer_b": "CC(C=O)CF", "delta_h_a_to_b_kcal_per_mol": -6.8, "delta_g_a_to_b_kcal_per_mol": -7.0}